# Electron affinities of radicals, calculated (isolated molecules, 298.15 K, ±0.02 eV)

| radical | anion | electron affinity (eV) |
| --- | --- | --- |
| CC(C)CC1C[N]1 | CC(C)CC1C[N-]1 | 0.920 |
| [NH]CC=CCF | [NH-]CC=CCF | 1.087 |
| C=CN[C](C=C)C(N)=O | C=CN[C-](C=C)C(N)=O | 1.607 |
| C=C[N]C(C=C)C(N)=O | C=C[N-]C(C=C)C(N)=O | 1.823 |
| C=CC(=O)[CH]C(C)C | C=CC(=O)[CH-]C(C)C | 1.955 |
| C=CNC(C=C)C([NH])=O | C=CNC(C=C)C([NH-])=O | 3.317 |